Bond dissociation enthalpies (calculated, isolated molecules, 298.15 K, machine-learned potential, ±2 kJ/mol):

C=CC=CC=CCC(=O)O:

bond: radicals formed | bond dissociation enthalpy (kJ/mol)
C-C: [CH2]C=CC=CC=C + O=[C]O | 291
C-H: C=CC=CC=C[CH]C(=O)O + hydrogen atom ([H]) | 309
C-H: C=[C]C=CC=CCC(=O)O + hydrogen atom ([H]) | 403
C-H: C=CC=C[C]=CCC(=O)O + hydrogen atom ([H]) | 407
C-C: [CH]=CC=CC=C + [CH2]C(=O)O | 409
C-H: C=CC=[C]C=CCC(=O)O + hydrogen atom ([H]) | 430
C-H: C=C[C]=CC=CCC(=O)O + hydrogen atom ([H]) | 434
C-O: C=CC=CC=CC[C]=O + hydroxyl radical ([OH]) | 456
O-H: C=CC=CC=CCC([O])=O + hydrogen atom ([H]) | 458
C-H: C=CC=CC=[C]CC(=O)O + hydrogen atom ([H]) | 464
C-H: [CH]=CC=CC=CCC(=O)O + hydrogen atom ([H]) | 468
C-C: vinyl radical ([CH]=C) + [CH]=CC=CCC(=O)O | 492
C-C: [CH]=CC=C + [CH]=CCC(=O)O | 496

C=CC=CC=CCCl:

C-Cl: [CH2]C=CC=CC=C + chlorine atom ([Cl]) | 257
C-H: C=CC=CC=C[CH]Cl + hydrogen atom ([H]) | 321
C-H: C=[C]C=CC=CCCl + hydrogen atom ([H]) | 402
C-H: C=CC=C[C]=CCCl + hydrogen atom ([H]) | 408
C-C: [CH]=CC=CC=C + [CH2]Cl | 420
C-H: C=CC=[C]C=CCCl + hydrogen atom ([H]) | 431
C-H: C=C[C]=CC=CCCl + hydrogen atom ([H]) | 434
C-H: C=CC=CC=[C]CCl + hydrogen atom ([H]) | 458
C-H: [CH]=CC=CC=CCCl + hydrogen atom ([H]) | 468
C-C: vinyl radical ([CH]=C) + [CH]=CC=CCCl | 492
C-C: [CH]=CC=C + [CH]=CCCl | 498

C=CC=CC=CCN:

C-N: [CH2]C=CC=CC=C + amino radical ([NH2]) | 263
C-H: C=CC=CC=C[CH]N + hydrogen atom ([H]) | 295
C-C: [CH]=CC=CC=C + [CH2]N | 396
C-H: C=[C]C=CC=CCN + hydrogen atom ([H]) | 403
C-H: C=CC=C[C]=CCN + hydrogen atom ([H]) | 410
N-H: C=CC=CC=CC[NH] + hydrogen atom ([H]) | 419
C-H: C=C[C]=CC=CCN + hydrogen atom ([H]) | 434
C-H: C=CC=[C]C=CCN + hydrogen atom ([H]) | 435
C-H: C=CC=CC=[C]CN + hydrogen atom ([H]) | 458
C-H: [CH]=CC=CC=CCN + hydrogen atom ([H]) | 468
C-C: vinyl radical ([CH]=C) + [CH]=CC=CCN | 492
C-C: [CH]=CC=C + [CH]=CCN | 495

C=CC=CC=CN(C)C:

C-N: C=CC=CC=C[N]C + methyl radical ([CH3]) | 248
C-H: [CH2]N(C)C=CC=CC=C + hydrogen atom ([H]) | 378
C-H: C=[C]C=CC=CN(C)C + hydrogen atom ([H]) | 402
C-N: [CH]=CC=CC=C + C[N]C | 407
C-H: C=CC=C[C]=CN(C)C + hydrogen atom ([H]) | 418
C-H: C=CC=[C]C=CN(C)C + hydrogen atom ([H]) | 434
C-H: C=C[C]=CC=CN(C)C + hydrogen atom ([H]) | 436
C-H: C=CC=CC=[C]N(C)C + hydrogen atom ([H]) | 445
C-H: [CH]=CC=CC=CN(C)C + hydrogen atom ([H]) | 468
C-C: vinyl radical ([CH]=C) + [CH]=CC=CN(C)C | 493
C-C: [CH]=CC=C + [CH]=CN(C)C | 502

C=CC=CC=CP(C)C:

C-P: C=CC=CC=C[P]C + methyl radical ([CH3]) | 280
C-P: [CH]=CC=CC=C + C[P]C | 359
C-H: C=CC=C[C]=CP(C)C + hydrogen atom ([H]) | 401
C-H: C=[C]C=CC=CP(C)C + hydrogen atom ([H]) | 401
C-H: [CH2]P(C)C=CC=CC=C + hydrogen atom ([H]) | 410
C-H: C=CC=CC=[C]P(C)C + hydrogen atom ([H]) | 429
C-H: C=CC=[C]C=CP(C)C + hydrogen atom ([H]) | 429
C-H: C=C[C]=CC=CP(C)C + hydrogen atom ([H]) | 434
C-H: [CH]=CC=CC=CP(C)C + hydrogen atom ([H]) | 468
C-C: [CH]=CC=C + [CH]=CP(C)C | 490
C-C: vinyl radical ([CH]=C) + [CH]=CC=CP(C)C | 493